Enthalpies of isomers, computed (gas phase, 298.15 K, ±1 kJ/mol)

C9H13FO2:

isomer	enthalpy above the lowest of these (kJ/mol)
C=C[C@@H](F)C[C@H](C=C)OC(C)=O	0
C=C[C@@H](F)C[C@@H](C=C)OC(C)=O	1

C14H19F3Si:

isomer	enthalpy above the lowest of these (kJ/mol)
C[Si](C)(C)[C@@H]1CC[C@H]1c1ccc(C(F)(F)F)cc1	0
C[Si](C)(C)[C@@H]1CC[C@@H]1c1ccc(C(F)(F)F)cc1	3

C13H17NO:

isomer	enthalpy above the lowest of these (kJ/mol)
Nc1ccc(/C=C/[C@@H]2C[C@H]2CCO)cc1	0
Nc1ccc(/C=C/[C@@H]2C[C@@H]2CCO)cc1	2
Nc1ccc(/C=C\[C@@H]2C[C@@H]2CCO)cc1	4
Nc1ccc(/C=C\[C@@H]2C[C@H]2CCO)cc1	4